## Bond dissociation enthalpy by substituent, calculated (isolated molecules, 298.15 K, from a machine-learned potential, ±2 kJ/mol)

substituent      molecule                   product                            bond dissociation enthalpy (kJ/mol)
hydroxymethyl    O=C(O)c1cncc(CO)c1         O=C(O)c1[c]c(CO)cnc1 + [H]         476
trifluoromethyl  O=C(O)c1cncc(C(F)(F)F)c1   O=C(O)c1[c]c(C(F)(F)F)cnc1 + [H]   481
acetyl           CC(=O)c1cncc(C(=O)O)c1     CC(=O)c1[c]c(C(=O)O)cnc1 + [H]     472
methyl           Cc1cncc(C(=O)O)c1          Cc1[c]c(C(=O)O)cnc1 + [H]          474
acetamido        CC(=O)Nc1cncc(C(=O)O)c1    CC(=O)Nc1[c]c(C(=O)O)cnc1 + [H]    478
cyano            N#Cc1cncc(C(=O)O)c1        N#Cc1[c]c(C(=O)O)cnc1 + [H]        483
vinyl            C=Cc1cncc(C(=O)O)c1        C=Cc1[c]c(C(=O)O)cnc1 + [H]        473
benzyl           O=C(O)c1cncc(Cc2ccccc2)c1  O=C(O)c1[c]c(Cc2ccccc2)cnc1 + [H]  475
carboxy          O=C(O)c1cncc(C(=O)O)c1     O=C(O)c1[c]c(C(=O)O)cnc1 + [H]     480
cyclopropyl      O=C(O)c1cncc(C2CC2)c1      O=C(O)c1[c]c(C2CC2)cnc1 + [H]      473
phenyl           O=C(O)c1cncc(-c2ccccc2)c1  O=C(O)c1[c]c(-c2ccccc2)cnc1 + [H]  475
bromo            O=C(O)c1cncc(Br)c1         O=C(O)c1[c]c(Br)cnc1 + [H]         481